## Vibrations of CSC/C=C\C(N)=O, C5H9NOS (calculated, gas phase, harmonic)

Harmonic vibrations (cm^-1): 36, 76, 91, 166, 177, 210, 230, 289, 359, 401, 492, 568, 660, 692, 734, 780, 823, 854, 900, 983, 996, 1013, 1046, 1097, 1202, 1259, 1287, 1318, 1361, 1451, 1469, 1475, 1490, 1627, 1688, 1749, 3048, 3073, 3136, 3148, 3154, 3164, 3175, 3611, 3751
Zero-point energy: 360.7 kJ/mol
Entropy at 298.15 K (vibrations below 60 cm^-1 counted as 60): 408.3 J/(mol K)
Rotational constants (GHz): 3.474, 0.949, 0.852